## Electron affinities of radicals, computed (isolated molecules, 298.15 K, ±0.02 eV)

radical: anion | electron affinity (eV)
CC(CC=O)c1ccc([NH])cc1: CC(CC=O)c1ccc([NH-])cc1 | 1.766
CC([CH]C=O)c1ccc(N)cc1: CC([CH-]C=O)c1ccc(N)cc1 | 1.919